# Bonds broken and formed (calculated, gas phase, 298.15 K, bond dissociation enthalpies in kJ/mol, from a machine-learned potential, ±2 kJ/mol)

COP(=O)(OC)OCC(=O)OCCl + O (water) -> O=C(CO)OCCl + COP(=O)(O)OC
Broken: C-O in COP(=O)(OC)OCC(=O)OCCl 358, O-H in O (water) 496
Formed: C-O in O=C(CO)OCCl 377, O-H in COP(=O)(O)OC 476
ΔH = 854 - 853 = 1 kJ/mol